# Reaction thermochemistry (computed, isolated molecules, 298.15 K, from a machine-learned potential, ±0.8 kcal/mol)

reaction	type	heat of reaction (kcal/mol)	ΔG (kcal/mol)
O=[N+]([O-])c1ccc2cc(-c3ccccc3)oc2c1 + O[N+](=O)[O-] ⇌ O=[N+]([O-])c1cccc(-c2cc3ccc([N+](=O)[O-])cc3o2)c1 + O	nitration of the aromatic ring with nitric acid	-29.5	-27.8
O=[N+]([O-])c1ccc2cc(-c3ccccc3)oc2c1 + ClCl ⇌ O=[N+]([O-])c1ccc2cc(-c3ccc(Cl)cc3)oc2c1 + Cl	chlorination of the aromatic ring	-29.0	-28.4
O=[N+]([O-])c1ccc2cc(-c3ccccc3)oc2c1 + ClCl ⇌ O=[N+]([O-])c1cc(Cl)c2cc(-c3ccccc3)oc2c1 + Cl	chlorination of the aromatic ring	-28.4	-27.9
O=[N+]([O-])c1ccc2cc(-c3ccccc3)oc2c1 + 3 [H][H] ⇌ Nc1ccc2cc(-c3ccccc3)oc2c1 + 2 O	reduction of the nitro group with hydrogen	-108.2	-105.1
O=[N+]([O-])c1ccc2cc(Br)oc2c1 + 3 [H][H] ⇌ Nc1ccc2cc(Br)oc2c1 + 2 O	reduction of the nitro group with hydrogen	-109.1	-106.0
O=[N+]([O-])c1ccc2cc(Br)oc2c1 + ClCl ⇌ O=[N+]([O-])c1ccc2cc(Br)oc2c1Cl + Cl	chlorination of the aromatic ring	-20.3	-19.8
O=[N+]([O-])c1ccc2cc(Br)oc2c1 + ClCl ⇌ O=[N+]([O-])c1cc2oc(Br)cc2cc1Cl + Cl	chlorination of the aromatic ring	-21.0	-20.5
O=[N+]([O-])c1ccc2cc(Br)oc2c1 + Cl ⇌ O=[N+]([O-])c1ccc2cc(Cl)oc2c1 + Br	exchange of bromine for chlorine	0.6	0.6
O=[N+]([O-])c1ccc2cc(C3CC3)oc2c1 + [H][H] ⇌ CC(C)c1cc2ccc([N+](=O)[O-])cc2o1	opening of the three-membered ring with hydrogen	-37.7	-29.8
O=[N+]([O-])c1ccc2cc(C3CC3)oc2c1 + ClCl ⇌ O=[N+]([O-])c1ccc2cc(C3CC3)oc2c1Cl + Cl	chlorination of the aromatic ring	-21.8	-21.2
O=[N+]([O-])c1ccc2cc(C3CC3)oc2c1 + ClCl ⇌ O=[N+]([O-])c1ccc2c(Cl)c(C3CC3)oc2c1 + Cl	chlorination of the aromatic ring	-25.8	-25.1
O=[N+]([O-])c1ccc2cc(C3CC3)oc2c1 + O[N+](=O)[O-] ⇌ O=[N+]([O-])c1ccc2c([N+](=O)[O-])c(C3CC3)oc2c1 + O	nitration of the aromatic ring with nitric acid	-28.2	-26.7
O=[N+]([O-])c1ccc2cc(CO)oc2c1 ⇌ O=Cc1cc2ccc([N+](=O)[O-])cc2o1 + [H][H]	loss of hydrogen from the alcohol	17.6	9.3
O=[N+]([O-])c1ccc2cc(CO)oc2c1 + 3 [H][H] ⇌ Nc1ccc2cc(CO)oc2c1 + 2 O	reduction of the nitro group with hydrogen	-108.6	-105.5
O=[N+]([O-])c1ccc2cc(CO)oc2c1 + O[N+](=O)[O-] ⇌ O=[N+]([O-])c1ccc2c([N+](=O)[O-])c(CO)oc2c1 + O	nitration of the aromatic ring with nitric acid	-27.2	-25.0
O=[N+]([O-])c1ccc2cc(CO)oc2c1 + ClCl ⇌ O=[N+]([O-])c1ccc2cc(C(O)Cl)oc2c1 + Cl	chlorination of a saturated carbon	-30.8	-29.8
O=[N+]([O-])c1ccc2cc(F)oc2c1 + O[N+](=O)[O-] ⇌ O=[N+]([O-])c1ccc2c([N+](=O)[O-])c(F)oc2c1 + O	nitration of the aromatic ring with nitric acid	-22.3	-21.0
O=[N+]([O-])c1ccc2cc(F)oc2c1 + ClCl ⇌ O=[N+]([O-])c1ccc2c(Cl)c(F)oc2c1 + Cl	chlorination of the aromatic ring	-23.7	-23.4
O=[N+]([O-])c1ccc2cc(F)oc2c1 + O[N+](=O)[O-] ⇌ O=[N+]([O-])c1ccc2cc(F)oc2c1[N+](=O)[O-] + O	nitration of the aromatic ring with nitric acid	-14.8	-13.4
O=[N+]([O-])c1ccc2cc(F)oc2c1 + ClCl ⇌ O=[N+]([O-])c1cc2oc(F)cc2cc1Cl + Cl	chlorination of the aromatic ring	-20.9	-20.5
O=[N+]([O-])c1ccc2cc(O)oc2c1 + ClCl ⇌ O=[N+]([O-])c1cc2oc(O)cc2cc1Cl + Cl	chlorination of the aromatic ring	-21.1	-20.6
O=[N+]([O-])c1ccc2cc(O)oc2c1 + O[N+](=O)[O-] ⇌ O=[N+]([O-])c1ccc2c([N+](=O)[O-])c(O)oc2c1 + O	nitration of the aromatic ring with nitric acid	-32.7	-30.5
O=[N+]([O-])c1ccc2cc(O)oc2c1 + 3 [H][H] ⇌ Nc1ccc2cc(O)oc2c1 + 2 O	reduction of the nitro group with hydrogen	-107.0	-104.1
O=[N+]([O-])c1ccc2cc(O)oc2c1 + ClCl ⇌ O=[N+]([O-])c1ccc2c(Cl)c(O)oc2c1 + Cl	chlorination of the aromatic ring	-25.3	-24.8
OCc1cc2ccc(-c3ccccc3)cc2o1 + ClCl ⇌ OCc1cc2c(Cl)cc(-c3ccccc3)cc2o1 + Cl	chlorination of the aromatic ring	-29.6	-29.1
OCc1cc2ccc(-c3ccccc3)cc2o1 + ClCl ⇌ OC(Cl)c1cc2ccc(-c3ccccc3)cc2o1 + Cl	chlorination of a saturated carbon	-31.5	-30.5
OCc1cc2ccc(-c3ccccc3)cc2o1 + O[N+](=O)[O-] ⇌ O=[N+]([O-])c1c(CO)oc2cc(-c3ccccc3)ccc12 + O	nitration of the aromatic ring with nitric acid	-29.2	-26.9
OCc1cc2ccc(-c3ccccc3)cc2o1 + O[N+](=O)[O-] ⇌ O=[N+]([O-])c1ccccc1-c1ccc2cc(CO)oc2c1 + O	nitration of the aromatic ring with nitric acid	-26.1	-24.5
OCc1cc2ccc(Br)cc2o1 + ClCl ⇌ OCc1cc2cc(Cl)c(Br)cc2o1 + Cl	chlorination of the aromatic ring	-26.4	-25.8
OCc1cc2ccc(Br)cc2o1 + O[N+](=O)[O-] ⇌ O=[N+]([O-])c1c(CO)oc2cc(Br)ccc12 + O	nitration of the aromatic ring with nitric acid	-28.4	-26.2
OCc1cc2ccc(Br)cc2o1 + O[N+](=O)[O-] ⇌ O=[N+]([O-])c1c(Br)ccc2cc(CO)oc12 + O	nitration of the aromatic ring with nitric acid	-20.3	-18.9
OCc1cc2ccc(Br)cc2o1 + ClCl ⇌ OC(Cl)c1cc2ccc(Br)cc2o1 + Cl	chlorination of a saturated carbon	-31.2	-30.2